## Computed proton affinities (isolated molecules, 298.15 K, from a machine-learned potential, ±1.8 kJ/mol)

### C=[O+][O-]

| ion formed | atom | proton affinity (kJ/mol) |
| --- | --- | --- |
| C=[OH+2][O-] | O | 538.7 |

### COC=[O+][O-]

| ion formed | atom | proton affinity (kJ/mol) |
| --- | --- | --- |
| COC=[OH+2][O-] | O | 634.3 |

### COCC=[O+][O-]

| ion formed | atom | proton affinity (kJ/mol) |
| --- | --- | --- |
| COCC=[OH+2][O-] | O | 588.4 |

### CP(C)C=[O+][O-]

| ion formed | atom | proton affinity (kJ/mol) |
| --- | --- | --- |
| C[PH+](C)C=[O+][O-] | P | 874.1 |

### CS(=O)(=O)C=[O+][O-]

| ion formed | atom | proton affinity (kJ/mol) |
| --- | --- | --- |
| CS(=O)(=[OH+])C=[O+][O-] | O | 746.2 |
| CS(=O)(=O)C=[OH+2][O-] | O | 523.2 |

### Cc1ccc(C=[O+][O-])cc1

| ion formed | atom | proton affinity (kJ/mol) |
| --- | --- | --- |
| Cc1ccc(C=[OH+2][O-])cc1 | O | 691.2 |